**Isomers of C15H15N5 (computed, gas phase, 298.15 K, ±1.3 kJ/mol)**

isomer: relative enthalpy (kJ/mol)
N#C[C@H]1CCCC[C@H]1/N=C/c1cccc2nnncc12: 0.0
N#C[C@H]1CCCC[C@H]1/N=C\c1cccc2nnncc12: 15.4
N#C[C@H]1CCCC[C@@H]1/N=C\c1cccc2nnncc12: 16.0